Computed molecules in contact (gas phase, best geometry found, against the relaxed molecules far apart, from a machine-learned potential, ±0.1 kcal/mol)

pair: energy gained on contact (kcal/mol)
O with CCl: 3.7
C=C=CC1CC1 with c1cnc[nH]1: 5.1
C=O with O=CC=O: 5.2
c1cc[nH+]cc1 with CC#N: 22.0